Bond lengths and angles (calculated, isolated molecules, atoms numbered as in the SMILES, hydrogens last)

**O=C(/C=C\S)CC1CCC1**

| bond | length (Å) |
| --- | --- |
| O1=C2 | 1.226 |
| C2-C3 | 1.466 |
| C3=C4 | 1.349 |
| C4-S5 | 1.727 |
| C2-C6 | 1.513 |
| C6-C7 | 1.508 |
| C7-C8 | 1.545 |
| C8-C9 | 1.545 |
| C9-C10 | 1.544 |
| C10-C7 | 1.544 |

| angle | value (degrees) |
| --- | --- |
| O1-C2-C3 | 123.3 |
| O1-C2-C6 | 120.8 |
| C3-C2-C6 | 115.9 |
| C2-C3-C4 | 126.1 |
| C3-C4-S5 | 129.3 |
| C2-C6-C7 | 113.5 |
| C6-C7-C8 | 118.6 |
| C6-C7-C10 | 118.8 |
| C8-C7-C10 | 88.1 |
| C7-C8-C9 | 88.2 |
| C8-C9-C10 | 88.1 |
| C9-C10-C7 | 88.2 |

**O=CC(C=O)Cc1ccco1**

| bond | length (Å) |
| --- | --- |
| O1=C2 | 1.207 |
| C2-C3 | 1.517 |
| C3-C4 | 1.521 |
| C4=O5 | 1.205 |
| C3-C6 | 1.528 |
| C6-C7 | 1.490 |
| C7:C8 | 1.357 |
| C8:C9 | 1.433 |
| C9:C10 | 1.353 |
| C10:O11 | 1.361 |
| O11:C7 | 1.369 |

| angle | value (degrees) |
| --- | --- |
| O1-C2-C3 | 122.0 |
| C2-C3-C4 | 109.0 |
| C2-C3-C6 | 114.6 |
| C4-C3-C6 | 112.6 |
| C3-C4-O5 | 123.2 |
| C3-C6-C7 | 113.3 |
| C6-C7-C8 | 134.0 |
| C6-C7-O11 | 116.1 |
| C8-C7-O11 | 109.9 |
| C7-C8-C9 | 106.5 |
| C8-C9-C10 | 106.1 |
| C9-C10-O11 | 110.5 |
| C10-O11-C7 | 106.9 |

**O=C(N[C@@H]1CCc2nnncc2O1)C1CCCCC1**

| bond | length (Å) |
| --- | --- |
| O1=C2 | 1.215 |
| C2-N3 | 1.375 |
| N3-C4 | 1.416 |
| C4-C5 | 1.515 |
| C5-C6 | 1.524 |
| C6-C7 | 1.496 |
| C7:N8 | 1.337 |
| N8:N9 | 1.317 |
| N9:N10 | 1.326 |
| N10:C11 | 1.329 |
| C11:C12 | 1.386 |
| C12-O13 | 1.346 |
| C2-C14 | 1.518 |
| C14-C15 | 1.527 |
| C15-C16 | 1.527 |
| C16-C17 | 1.525 |
| C17-C18 | 1.525 |
| C18-C19 | 1.524 |
| O13-C4 | 1.453 |
| C19-C14 | 1.533 |
| C12:C7 | 1.387 |

| angle | value (degrees) |
| --- | --- |
| O1-C2-N3 | 121.7 |
| O1-C2-C14 | 121.4 |
| N3-C2-C14 | 116.9 |
| C2-N3-C4 | 121.1 |
| N3-C4-C5 | 112.9 |
| N3-C4-O13 | 106.8 |
| C5-C4-O13 | 110.4 |
| C4-C5-C6 | 109.7 |
| C5-C6-C7 | 109.2 |
| C6-C7-N8 | 118.8 |
| C6-C7-C12 | 120.7 |
| N8-C7-C12 | 120.5 |
| C7-N8-N9 | 121.1 |
| N8-N9-N10 | 120.9 |

**C[C@@H](/C=C(/NC1CCCCC1)c1nnn[nH]1)C[Si](C)(C)C**

| bond | length (Å) |
| --- | --- |
| C1-C2 | 1.532 |
| C2-C3 | 1.503 |
| C3=C4 | 1.342 |
| C4-N5 | 1.414 |
| N5-C6 | 1.472 |
| C6-C7 | 1.521 |
| C7-C8 | 1.525 |
| C8-C9 | 1.525 |
| C9-C10 | 1.524 |
| C10-C11 | 1.525 |
| C4-C12 | 1.467 |
| C12:N13 | 1.318 |
| N13:N14 | 1.361 |
| N14:N15 | 1.290 |
| N15:N16 | 1.341 |
| C2-C17 | 1.535 |
| C17-Si18 | 1.884 |
| Si18-C19 | 1.865 |
| Si18-C20 | 1.872 |
| Si18-C21 | 1.871 |
| C11-C6 | 1.525 |
| N16:C12 | 1.343 |

| angle | value (degrees) |
| --- | --- |
| C1-C2-C3 | 109.3 |
| C1-C2-C17 | 110.5 |
| C3-C2-C17 | 111.1 |
| C2-C3-C4 | 127.2 |
| C3-C4-N5 | 124.2 |
| C3-C4-C12 | 123.4 |
| N5-C4-C12 | 112.1 |
| C4-N5-C6 | 116.8 |
| N5-C6-C7 | 108.7 |
| N5-C6-C11 | 113.5 |
| C7-C6-C11 | 110.9 |
| C6-C7-C8 | 111.3 |
| C7-C8-C9 | 111.3 |
| C8-C9-C10 | 110.9 |